Conformers (computed, isolated molecules, atoms numbered as in the SMILES, hydrogens last, machine-learned potential, ±0.004 eV)

CC(C)(c1ncnnc1C(=O)NC(F)(F)F)C(F)(F)F:

| conformer | shape | ΔE (eV) |
| --- | --- | --- |
| 1 | C1-C2-C4-N5 -102°; N8-C9-C10-O11 157°; C9-C10-N12-C13 172°; C10-N12-C13-F14 -58°; C1-C2-C17-F18 53° | 0.000 |
| 2 | C1-C2-C4-N5 5°; N8-C9-C10-O11 139°; C9-C10-N12-C13 170°; C10-N12-C13-F14 -58°; C1-C2-C17-F18 -58° | 0.026 |

O=C[C@H]1CC[C@H]1CCl:

| conformer | shape | ΔE (eV) |
| --- | --- | --- |
| 1 | O1-C2-C3-C4 -9°; C5-C6-C7-Cl8 172° | 0.000 |
| 2 | O1-C2-C3-C4 -161°; C5-C6-C7-Cl8 49° | 0.045 |
| 3 | O1-C2-C3-C4 -93°; C5-C6-C7-Cl8 -72° | 0.060 |
| 4 | O1-C2-C3-C4 13°; C5-C6-C7-Cl8 48° | 0.093 |
| 5 | O1-C2-C3-C4 29°; C5-C6-C7-Cl8 53° | 0.110 |

O=C[C@H]1CC[C@@H]1CCl:

| conformer | shape | ΔE (eV) |
| --- | --- | --- |
| 1 | O1-C2-C3-C4 -3°; C5-C6-C7-Cl8 -170° | 0.000 |
| 2 | O1-C2-C3-C4 -113°; C5-C6-C7-Cl8 66° | 0.020 |
| 3 | O1-C2-C3-C4 -108°; C5-C6-C7-Cl8 -52° | 0.029 |

CC(=O)O[C@H](CBr)N=O:

| conformer | shape | ΔE (eV) |
| --- | --- | --- |
| 1 | C1-C2-O4-C5 -176°; C2-O4-C5-C6 -162°; O4-C5-C6-Br7 69°; O4-C5-N8-O9 -8° | 0.000 |
| 2 | C1-C2-O4-C5 -172°; C2-O4-C5-C6 -161°; O4-C5-C6-Br7 -60°; O4-C5-N8-O9 -9° | 0.006 |
| 3 | C1-C2-O4-C5 -179°; C2-O4-C5-C6 -168°; O4-C5-C6-Br7 67°; O4-C5-N8-O9 -170° | 0.056 |
| 4 | C1-C2-O4-C5 -173°; C2-O4-C5-C6 -163°; O4-C5-C6-Br7 170°; O4-C5-N8-O9 -9° | 0.057 |
| 5 | C1-C2-O4-C5 -180°; C2-O4-C5-C6 -81°; O4-C5-C6-Br7 -56°; O4-C5-N8-O9 -7° | 0.089 |

COC(=O)CNC(=O)[C@H](N)[C@H]1CO1:

| conformer | shape | ΔE (eV) |
| --- | --- | --- |
| 1 | C1-O2-C3-O4 0°; O2-C3-C5-N6 -180°; C3-C5-N6-C7 -178°; C5-N6-C7-O8 -1°; N6-C7-C9-N10 13° | 0.000 |
| 2 | C1-O2-C3-O4 0°; O2-C3-C5-N6 -177°; C3-C5-N6-C7 161°; C5-N6-C7-O8 3°; N6-C7-C9-N10 14° | 0.004 |
| 3 | C1-O2-C3-O4 -1°; O2-C3-C5-N6 -174°; C3-C5-N6-C7 79°; C5-N6-C7-O8 15°; N6-C7-C9-N10 22°; hydrogen bond N6-H···N10 2.15 Å | 0.010 |
| 4 | C1-O2-C3-O4 1°; O2-C3-C5-N6 176°; C3-C5-N6-C7 -75°; C5-N6-C7-O8 -18°; N6-C7-C9-N10 -32° | 0.041 |
| 5 | C1-O2-C3-O4 0°; O2-C3-C5-N6 -180°; C3-C5-N6-C7 -168°; C5-N6-C7-O8 -2°; N6-C7-C9-N10 167°; hydrogen bond N6-H···O13 2.12 Å; hydrogen bond N10-H···O8 2.12 Å | 0.053 |

C=C[C@H](CCO)OC/C=C/C(F)F:

| conformer | shape | ΔE (eV) |
| --- | --- | --- |
| 1 | C1-C2-C3-C4 -119°; C2-C3-C4-C5 178°; C3-C4-C5-O6 72°; C4-C5-O6-H22 -35°; C2-C3-O7-C8 -71°; hydrogen bond O6-H···O7 1.95 Å | 0.000 |
| 2 | C1-C2-C3-C4 -118°; C2-C3-C4-C5 180°; C3-C4-C5-O6 74°; C4-C5-O6-H22 -49°; C2-C3-O7-C8 -71°; hydrogen bond O6-H···O7 2.01 Å | 0.022 |
| 3 | C1-C2-C3-C4 -119°; C2-C3-C4-C5 -179°; C3-C4-C5-O6 -62°; C4-C5-O6-H22 -178°; C2-C3-O7-C8 -67° | 0.026 |
| 4 | C1-C2-C3-C4 -118°; C2-C3-C4-C5 -179°; C3-C4-C5-O6 75°; C4-C5-O6-H22 -45°; C2-C3-O7-C8 -70°; hydrogen bond O6-H···O7 1.98 Å | 0.031 |
| 5 | C1-C2-C3-C4 -118°; C2-C3-C4-C5 -179°; C3-C4-C5-O6 75°; C4-C5-O6-H22 -46°; C2-C3-O7-C8 -70°; hydrogen bond O6-H···O7 2.00 Å | 0.071 |